**Calculated electron affinities of radicals (gas phase, 298.15 K, ±0.03 eV)**

radical	anion	electron affinity (eV)
[CH2]S(=O)(=O)CN(C=O)CCc1ccccc1	[CH2-]S(=O)(=O)CN(C=O)CCc1ccccc1	2.722
CS(=O)(=O)[CH]N(C=O)CCc1ccccc1	CS(=O)(=O)[CH-]N(C=O)CCc1ccccc1	2.424